**Reaction enthalpies from bond strengths (calculated, gas phase, 298.15 K, bond dissociation enthalpies in kJ/mol, from a machine-learned potential, ±2 kJ/mol)**

COCC(=O)C=CCN + Cl → NCC=CC(=O)CCl + CO
Broken: C-O in COCC(=O)C=CCN 326, Cl-H in Cl 431
Formed: C-Cl in NCC=CC(=O)CCl 317, O-H in CO 438
ΔH = 757 - 755 = 2 kJ/mol

COCC=CC(=O)CC(N)=O + C → COCC=CC(C)=O + CC(N)=O
Broken: C-C in COCC=CC(=O)CC(N)=O 339, C-H in C 438
Formed: C-C in COCC=CC(C)=O 352, C-H in CC(N)=O 412
ΔH = 777 - 764 = 13 kJ/mol